Computed tautomers (gas phase, 298.15 K, ±0.5 kcal/mol):

tautomer A: tautomer B; ΔH (A to B) (kcal/mol); ΔG (A to B) (kcal/mol); B at equilibrium (%)
O=[N+]([O-])C1=C(O)NC1C(F)F: O=C1NC(C(F)F)C1[N+](=O)[O-]; -20.4; -20.8; >99
O=C1NC(C(F)F)C1=[N+]([O-])O: O=C1NC(C(F)F)C1[N+](=O)[O-]; -13.5; -13.8; >99
O=[N+]([O-])C1C(O)=NC1C(F)F: O=C1NC(C(F)F)C1[N+](=O)[O-]; -14.1; -14.4; >99
[O-][N+](O)=C1C(O)=NC1C(F)F: O=C1NC(C(F)F)C1[N+](=O)[O-]; -28.9; -28.8; >99